## Calculated isomers (gas phase, 298.15 K)

### C9H6FN5O2S (±1.2 kJ/mol)

{"isomer": "O=C(Nc1nnccc1F)c1csc(/C=N\\O)n1", "relative_enthalpy_kj_per_mol": 0}
{"isomer": "O=C(Nc1nnccc1F)c1csc(/C=N/O)n1", "relative_enthalpy_kj_per_mol": 1}

### C11H17N3O2 (±3 kJ/mol)

{"isomer": "CC(C)(C)c1cc(NC(=O)O)ccc1NN", "relative_enthalpy_kj_per_mol": 0}
{"isomer": "CC(=O)n1ccc(OC[C@H]2CCCCN2)n1", "relative_enthalpy_kj_per_mol": 63}
{"isomer": "CC(=O)N[C@H]1CCC[C@@H]1CNc1cnoc1", "relative_enthalpy_kj_per_mol": 115}

### C17H27N5O2 (±1.4 kJ/mol)

{"isomer": "N#C[C@H]1CN[C@@H](N[C@]23CCC[C@H]2CCO3)[C@H]1NC(=O)[C@H]1CCCN1", "relative_enthalpy_kj_per_mol": 0}
{"isomer": "N#C[C@H]1CN[C@H](N[C@]23CCC[C@H]2CCO3)[C@H]1NC(=O)[C@@H]1CCCN1", "relative_enthalpy_kj_per_mol": 1}
{"isomer": "N#C[C@H]1CN[C@@H](N[C@]23CCC[C@H]2CCO3)[C@@H]1NC(=O)[C@@H]1CCCN1", "relative_enthalpy_kj_per_mol": 2}
{"isomer": "N#C[C@H]1CN[C@@H](N[C@]23CCC[C@@H]2CCO3)[C@H]1NC(=O)[C@H]1CCCN1", "relative_enthalpy_kj_per_mol": 60}

### C15H26O (±3 kJ/mol)

{"isomer": "CCO[C@H]1CC[C@@H]2CCCC[C@]23CCC[C@H]13", "relative_enthalpy_kj_per_mol": 0}
{"isomer": "CCO[C@H]1[C@H](C)CC[C@@]23CCC[C@@H]2CC[C@H]13", "relative_enthalpy_kj_per_mol": 12}
{"isomer": "C1CC[C@H]2[C@H](C1)CC[C@H]1CCCOCC[C@@H]12", "relative_enthalpy_kj_per_mol": 23}
{"isomer": "C1CCO[C@H]2C[C@H]3CCC[C@H]3CC[C@@H]2CC1", "relative_enthalpy_kj_per_mol": 54}
{"isomer": "C1CC[C@H]2CCCC[C@H]3COC[C@@H]3[C@H]2CC1", "relative_enthalpy_kj_per_mol": 73}
{"isomer": "C1CC(OC[C@H]2CCCC[C@H]3CCC[C@@H]32)C1", "relative_enthalpy_kj_per_mol": 122}

### C9H19NO3Si (±1 kJ/mol)

{"isomer": "COC(=O)C/C(=N\\C[Si](C)(C)C)OC", "relative_enthalpy_kj_per_mol": 0}
{"isomer": "COC(=O)C/C(=N/C[Si](C)(C)C)OC", "relative_enthalpy_kj_per_mol": 15}

### C9H18F3N3O (±1.1 kJ/mol)

{"isomer": "CN[C@H]1CN(C(F)(F)F)CC[C@@H](N(C)C)O1", "relative_enthalpy_kj_per_mol": 0}
{"isomer": "CN[C@H]1CN(C(F)(F)F)CC[C@H](N(C)C)O1", "relative_enthalpy_kj_per_mol": 11}

### C5H6ClF3O (±1.9 kJ/mol)

{"isomer": "CC(=O)[C@H](Cl)CC(F)(F)F", "relative_enthalpy_kj_per_mol": 0}
{"isomer": "FC(F)(F)[C@H]1CO[C@H](Cl)C1", "relative_enthalpy_kj_per_mol": 13}
{"isomer": "O=CC[C@H](CCl)C(F)(F)F", "relative_enthalpy_kj_per_mol": 22}
{"isomer": "FC(F)(F)[C@H]1C[C@H](Cl)CO1", "relative_enthalpy_kj_per_mol": 33}
{"isomer": "C=CC[C@H](Cl)OC(F)(F)F", "relative_enthalpy_kj_per_mol": 70}
{"isomer": "C=C[C@H](Cl)COC(F)(F)F", "relative_enthalpy_kj_per_mol": 73}
{"isomer": "FC(F)(F)C[C@H](Cl)[C@H]1CO1", "relative_enthalpy_kj_per_mol": 115}
{"isomer": "FC(F)(F)[C@H](Cl)C[C@@H]1CO1", "relative_enthalpy_kj_per_mol": 122}

### C14H14N6O (±4 kJ/mol)

{"isomer": "CC(C)n1nnnc1C(=O)Nc1ccc2ccccc2n1", "relative_enthalpy_kj_per_mol": 0}
{"isomer": "CC(C)(C(=O)Nc1cccc2cnccc12)n1ncnn1", "relative_enthalpy_kj_per_mol": 39}